# Calculated electron affinities of radicals (isolated molecules, 298.15 K, ±0.5 kcal/mol)

radical: anion, electron affinity (kcal/mol)
- C=CC[N]C=CC(F)(F)F: C=CC[N-]C=CC(F)(F)F, 52.8